# Effects of one substituent (computed, gas phase, 298.15 K, from a machine-learned potential, ±0.5 kcal/mol)

## Bond dissociation enthalpy

| substituent | molecule | product | bond dissociation enthalpy (kcal/mol) |
| --- | --- | --- | --- |
| aminomethyl | CC(CCCN)P(C)(C)=O | CC([CH]CCN)P(C)(C)=O + [H] | 95.4 |
| H | CCC(C)P(C)(C)=O | C[CH]C(C)P(C)(C)=O + [H] | 96.7 |
| vinyl | C=CCCC(C)P(C)(C)=O | C=CC[CH]C(C)P(C)(C)=O + [H] | 96.9 |
| ethyl | CCCCC(C)P(C)(C)=O | CCC[CH]C(C)P(C)(C)=O + [H] | 97.0 |
| amino | CC(CCN)P(C)(C)=O | CC([CH]CN)P(C)(C)=O + [H] | 97.2 |
| nitro | CC(CC[N+](=O)[O-])P(C)(C)=O | CC([CH]C[N+](=O)[O-])P(C)(C)=O + [H] | 97.3 |
| formyl | CC(CCC=O)P(C)(C)=O | CC([CH]CC=O)P(C)(C)=O + [H] | 97.5 |
| carbamoyl | CC(CCC(N)=O)P(C)(C)=O | CC([CH]CC(N)=O)P(C)(C)=O + [H] | 97.7 |

| substituent | molecule | product | bond dissociation enthalpy (kcal/mol) |
| --- | --- | --- | --- |
| methylsulfonyl | CS(=O)(=O)CNC(=O)C(N)CN | CS(=O)(=O)CNC(=O)[CH]CN + [NH2] | 83.2 |
| benzyl | NCC(N)C(=O)NCCc1ccccc1 | NC[CH]C(=O)NCCc1ccccc1 + [NH2] | 83.4 |
| carbamoyl | NCC(N)C(=O)NCC(N)=O | NC[CH]C(=O)NCC(N)=O + [NH2] | 84.1 |
| acetamido | CC(=O)NCNC(=O)C(N)CN | CC(=O)NCNC(=O)[CH]CN + [NH2] | 84.1 |
| mercapto | NCC(N)C(=O)NCS | NC[CH]C(=O)NCS + [NH2] | 84.4 |
| chloro | NCC(N)C(=O)NCCl | NC[CH]C(=O)NCCl + [NH2] | 84.4 |
| hydroxy | NCC(N)C(=O)NCO | NC[CH]C(=O)NCO + [NH2] | 84.5 |
| nitro | NCC(N)C(=O)NC[N+](=O)[O-] | NC[CH]C(=O)NC[N+](=O)[O-] + [NH2] | 84.5 |
| phenyl | NCC(N)C(=O)NCc1ccccc1 | NC[CH]C(=O)NCc1ccccc1 + [NH2] | 84.7 |
| cyano | N#CCNC(=O)C(N)CN | N#CCNC(=O)[CH]CN + [NH2] | 85.0 |
| hydroxymethyl | NCC(N)C(=O)NCCO | NC[CH]C(=O)NCCO + [NH2] | 85.2 |
| methoxycarbonyl | COC(=O)CNC(=O)C(N)CN | COC(=O)CNC(=O)[CH]CN + [NH2] | 85.2 |
| ethynyl | C#CCNC(=O)C(N)CN | C#CCNC(=O)[CH]CN + [NH2] | 85.4 |
| tert-butyl | CC(C)(C)CNC(=O)C(N)CN | CC(C)(C)CNC(=O)[CH]CN + [NH2] | 85.5 |
| acetyl | CC(=O)CNC(=O)C(N)CN | CC(=O)CNC(=O)[CH]CN + [NH2] | 85.6 |
| carboxy | NCC(N)C(=O)NCC(=O)O | NC[CH]C(=O)NCC(=O)O + [NH2] | 85.6 |
| vinyl | C=CCNC(=O)C(N)CN | C=CCNC(=O)[CH]CN + [NH2] | 85.7 |
| cyclopropyl | NCC(N)C(=O)NCC1CC1 | NC[CH]C(=O)NCC1CC1 + [NH2] | 86.0 |
| aminomethyl | NCCNC(=O)C(N)CN | NC[CH]C(=O)NCCN + [NH2] | 86.5 |
| dimethylphosphino | CP(C)CNC(=O)C(N)CN | CP(C)CNC(=O)[CH]CN + [NH2] | 86.5 |

## Imine formation with methylamine with CN

| substituent | molecule | product | reaction enthalpy (kcal/mol) |
| --- | --- | --- | --- |
| nitro | COC(=O)CC(=O)c1cccc([N+](=O)[O-])c1 | CN=C(CC(=O)OC)c1cccc([N+](=O)[O-])c1 + O | -1.7 |
| acetoxy | COC(=O)CC(=O)c1cccc(OC(C)=O)c1 | CN=C(CC(=O)OC)c1cccc(OC(C)=O)c1 + O | -1.6 |
| methylsulfonyl | COC(=O)CC(=O)c1cccc(S(C)(=O)=O)c1 | CN=C(CC(=O)OC)c1cccc(S(C)(=O)=O)c1 + O | -1.6 |
| chloro | COC(=O)CC(=O)c1cccc(Cl)c1 | CN=C(CC(=O)OC)c1cccc(Cl)c1 + O | -1.3 |
| trifluoromethyl | COC(=O)CC(=O)c1cccc(C(F)(F)F)c1 | CN=C(CC(=O)OC)c1cccc(C(F)(F)F)c1 + O | -1.0 |
| methoxycarbonyl | COC(=O)CC(=O)c1cccc(C(=O)OC)c1 | CN=C(CC(=O)OC)c1cccc(C(=O)OC)c1 + O | -1.0 |
| ethynyl | C#Cc1cccc(C(=O)CC(=O)OC)c1 | C#Cc1cccc(C(CC(=O)OC)=NC)c1 + O | -1.0 |
| fluoro | COC(=O)CC(=O)c1cccc(F)c1 | CN=C(CC(=O)OC)c1cccc(F)c1 + O | -0.8 |
| methylthio | COC(=O)CC(=O)c1cccc(SC)c1 | CN=C(CC(=O)OC)c1cccc(SC)c1 + O | -0.7 |
| acetamido | COC(=O)CC(=O)c1cccc(NC(C)=O)c1 | CN=C(CC(=O)OC)c1cccc(NC(C)=O)c1 + O | -0.7 |
| vinyl | C=Cc1cccc(C(=O)CC(=O)OC)c1 | C=Cc1cccc(C(CC(=O)OC)=NC)c1 + O | -0.7 |
| carboxy | COC(=O)CC(=O)c1cccc(C(=O)O)c1 | CN=C(CC(=O)OC)c1cccc(C(=O)O)c1 + O | -0.7 |
| methoxy | COC(=O)CC(=O)c1cccc(OC)c1 | CN=C(CC(=O)OC)c1cccc(OC)c1 + O | -0.5 |
| methyl | COC(=O)CC(=O)c1cccc(C)c1 | CN=C(CC(=O)OC)c1cccc(C)c1 + O | -0.4 |
| aminomethyl | COC(=O)CC(=O)c1cccc(CN)c1 | CN=C(CC(=O)OC)c1cccc(CN)c1 + O | -0.4 |
| amino | COC(=O)CC(=O)c1cccc(N)c1 | CN=C(CC(=O)OC)c1cccc(N)c1 + O | -0.3 |
| ethyl | CCc1cccc(C(=O)CC(=O)OC)c1 | CCc1cccc(C(CC(=O)OC)=NC)c1 + O | -0.2 |
| mercapto | COC(=O)CC(=O)c1cccc(S)c1 | CN=C(CC(=O)OC)c1cccc(S)c1 + O | -0.1 |
| dimethylamino | COC(=O)CC(=O)c1cccc(N(C)C)c1 | CN=C(CC(=O)OC)c1cccc(N(C)C)c1 + O | 0.0 |
| cyclopropyl | COC(=O)CC(=O)c1cccc(C2CC2)c1 | CN=C(CC(=O)OC)c1cccc(C2CC2)c1 + O | 0.1 |